## Enthalpies of isomers (computed, gas phase, 298.15 K)

### C8H9N3O (±0.5 kcal/mol)

isomer: ΔH relative to the lowest isomer listed (kcal/mol)
COc1ccc(CN=[N+]=[N-])cc1: 52.1
[N-]=[N+]=NCCOc1ccccc1: 51.3
Cc1ccc(NO)c2n[nH]cc12: 44.4
CCOc1cccc2n[nH]nc12: 27.8
NC(=O)c1ncc(C2CC2)cn1: 11.0
C=Cc1cnc(NC(C)=O)nc1: 0.0

### C10H12ClF3N2O2 (±0.3 kcal/mol)

C#C[C@@H]1CN[C@@H](C(N)=O)[C@@H](Cl)C[C@H]1OC(F)(F)F: 2.2
C#C[C@@H]1CN[C@H](C(N)=O)[C@@H](Cl)C[C@@H]1OC(F)(F)F: 1.9
C#C[C@@H]1CN[C@@H](C(N)=O)[C@H](Cl)C[C@@H]1OC(F)(F)F: 0.9
C#C[C@@H]1CN[C@@H](C(N)=O)[C@H](Cl)C[C@H]1OC(F)(F)F: 0.0

### C7H8ClNO6 (±0.2 kcal/mol)

O=C(O)[C@@H]1[C@H](C(=O)O)CC[C@@]1(Cl)[N+](=O)[O-]: 2.0
O=C(O)[C@@H]1[C@H](C(=O)O)CC[C@]1(Cl)[N+](=O)[O-]: 1.9
O=C(O)[C@@H]1CC[C@@](Cl)([N+](=O)[O-])[C@H]1C(=O)O: 0.4
O=C(O)[C@@H]1CC[C@](Cl)([N+](=O)[O-])[C@H]1C(=O)O: 0.0